Vibrations (computed, gas phase, harmonic):

CC(=O)[C@@H]1C[C@@H]1/C=C\C1CC1, C10H14O

Vibrational wavenumbers, cm⁻¹: 25, 51, 58, 111, 130, 148, 201, 248, 304, 340, 356, 388, 542, 582, 610, 643, 757, 769, 777, 816, 828, 852, 886, 909, 920, 958, 969, 999, 1010, 1051, 1052, 1076, 1078, 1095, 1125, 1127, 1135, 1197, 1204, 1214, 1220, 1241, 1296, 1336, 1378, 1386, 1429, 1471, 1474, 1474, 1485, 1492, 1513, 1710, 1758, 3041, 3111, 3137, 3144, 3146, 3149, 3165, 3173, 3180, 3188, 3196, 3231, 3245, 3245
Zero-point energy: 5.862 eV
Entropy at 298.15 K (vibrations below 60 cm^-1 counted as 60): 449.6 J/(mol K)
Rotational constants (GHz): 2.344, 0.485, 0.458

CC(=O)[C@@H]1C[C@H]1/C=C\C1CC1, C10H14O

Vibrational wavenumbers, cm⁻¹: 29, 53, 59, 115, 129, 153, 187, 223, 287, 314, 379, 394, 540, 590, 599, 663, 740, 775, 797, 829, 841, 886, 890, 920, 933, 964, 970, 990, 1009, 1051, 1054, 1076, 1084, 1091, 1116, 1141, 1150, 1172, 1203, 1206, 1222, 1233, 1280, 1340, 1352, 1391, 1433, 1464, 1473, 1474, 1485, 1492, 1512, 1703, 1757, 3042, 3112, 3130, 3145, 3145, 3146, 3149, 3158, 3165, 3180, 3200, 3232, 3246, 3247
Zero-point energy: 5.859 eV
Entropy at 298.15 K (vibrations below 60 cm^-1 counted as 60): 450.0 J/(mol K)
Rotational constants (GHz): 3.446, 0.430, 0.419

CCO[C@@]12C[C@]1(SC)[C@@](F)(SC)C[C@@H]2C(O)(O)O, C11H19FO4S2

Vibrational wavenumbers, cm⁻¹: 39, 41, 58, 67, 74, 91, 107, 124, 148, 154, 169, 181, 192, 224, 226, 243, 250, 254, 279, 289, 311, 318, 333, 379, 400, 417, 437, 468, 512, 536, 544, 583, 590, 629, 656, 718, 726, 737, 752, 763, 824, 852, 894, 904, 954, 969, 974, 977, 982, 1003, 1015, 1029, 1043, 1061, 1068, 1091, 1097, 1103, 1131, 1142, 1182, 1189, 1216, 1234, 1271, 1290, 1317, 1331, 1347, 1355, 1356, 1366, 1382, 1390, 1407, 1436, 1471, 1478, 1485, 1486, 1491, 1492, 1493, 1508, 1518, 1533, 3022, 3048, 3049, 3052, 3059, 3070, 3096, 3129, 3139, 3142, 3143, 3152, 3154, 3154, 3158, 3252, 3702, 3816, 3838
Zero-point energy: 8.142 eV
Entropy at 298.15 K (vibrations below 60 cm^-1 counted as 60): 620.4 J/(mol K)
Rotational constants (GHz): 0.426, 0.315, 0.242

CCO[C@@]12C[C@]1(SC)[C@@](F)(SC)C[C@H]2C(O)(O)O, C11H19FO4S2

Vibrational wavenumbers, cm⁻¹: 42, 51, 56, 91, 105, 115, 127, 133, 149, 160, 169, 179, 184, 187, 220, 246, 255, 267, 279, 295, 319, 336, 341, 342, 397, 400, 442, 454, 484, 532, 559, 571, 630, 654, 684, 699, 732, 738, 766, 821, 829, 851, 887, 912, 954, 960, 968, 976, 985, 987, 1000, 1032, 1051, 1072, 1078, 1081, 1091, 1102, 1123, 1153, 1160, 1187, 1202, 1249, 1271, 1278, 1315, 1319, 1337, 1341, 1344, 1353, 1369, 1402, 1407, 1440, 1470, 1472, 1473, 1476, 1480, 1494, 1496, 1497, 1508, 1523, 3042, 3047, 3049, 3051, 3057, 3082, 3100, 3130, 3134, 3141, 3145, 3149, 3152, 3156, 3163, 3246, 3670, 3808, 3839
Zero-point energy: 8.141 eV
Entropy at 298.15 K (vibrations below 60 cm^-1 counted as 60): 611.8 J/(mol K)
Rotational constants (GHz): 0.519, 0.290, 0.233

CCc1cc(C)c(S(=O)(=O)c2cccnc2)cc1P(C)C, C16H20NO2PS

Vibrational wavenumbers, cm⁻¹: 19, 28, 33, 42, 68, 76, 95, 108, 142, 154, 180, 190, 198, 199, 215, 228, 233, 261, 269, 291, 303, 311, 313, 346, 376, 384, 405, 432, 472, 486, 525, 569, 576, 620, 626, 653, 687, 707, 717, 725, 732, 754, 766, 792, 821, 828, 890, 900, 919, 945, 948, 950, 968, 989, 1014, 1020, 1032, 1039, 1052, 1065, 1084, 1090, 1109, 1125, 1144, 1190, 1205, 1219, 1247, 1268, 1272, 1294, 1319, 1324, 1335, 1352, 1356, 1370, 1402, 1412, 1422, 1447, 1464, 1469, 1478, 1478, 1489, 1491, 1499, 1502, 1503, 1507, 1514, 1583, 1619, 1621, 1638, 3028, 3031, 3035, 3048, 3054, 3097, 3116, 3116, 3117, 3118, 3120, 3126, 3128, 3144, 3162, 3178, 3181, 3199, 3203, 3216
Zero-point energy: 8.986 eV
Entropy at 298.15 K (vibrations below 60 cm^-1 counted as 60): 643.0 J/(mol K)
Rotational constants (GHz): 0.451, 0.164, 0.151

CC(=O)O[C@@H]1C[C@@H]1C=O, C6H8O3

Vibrational wavenumbers, cm⁻¹: 62, 66, 98, 136, 171, 229, 255, 372, 406, 498, 605, 651, 710, 789, 813, 842, 946, 957, 1028, 1032, 1072, 1074, 1084, 1095, 1124, 1179, 1236, 1272, 1386, 1407, 1418, 1427, 1481, 1486, 1487, 1761, 1809, 2969, 3066, 3144, 3155, 3183, 3189, 3198, 3258
Zero-point energy: 3.634 eV
Entropy at 298.15 K (vibrations below 60 cm^-1 counted as 60): 399.5 J/(mol K)
Rotational constants (GHz): 2.632, 1.383, 1.209